# Bond dissociation enthalpy by substituent, calculated (gas phase, 298.15 K, machine-learned potential, ±0.4 kcal/mol)

substituent,molecule,product,bond dissociation enthalpy (kcal/mol)
tert-butyl,CC(C)(C)CSCC#N,CC(C)(C)C[S] + [CH2]C#N,64.2
dimethylamino,CN(C)CSCC#N,CN(C)C[S] + [CH2]C#N,65.1
allyl,C=CCCSCC#N,C=CCC[S] + [CH2]C#N,65.4
methoxy,COCSCC#N,COC[S] + [CH2]C#N,65.6
aminomethyl,N#CCSCCN,[CH2]C#N + NCC[S],65.6
cyclopropyl,N#CCSCC1CC1,[CH2]C#N + [S]CC1CC1,66.3
bromo,N#CCSCBr,[CH2]C#N + [S]CBr,66.3
carboxy,N#CCSCC(=O)O,[CH2]C#N + O=C(O)C[S],66.6
ethynyl,C#CCSCC#N,C#CC[S] + [CH2]C#N,66.7
methylsulfonyl,CS(=O)(=O)CSCC#N,CS(=O)(=O)C[S] + [CH2]C#N,67.1
4-chlorophenyl,N#CCSCc1ccc(Cl)cc1,[CH2]C#N + [S]Cc1ccc(Cl)cc1,67.7
acetamido,CC(=O)NCSCC#N,CC(=O)NC[S] + [CH2]C#N,68.1